Computed enthalpies of isomers (isolated molecules, 298.15 K, from a machine-learned potential, ±0.9 kJ/mol):

**C7H14OSSi**

| isomer | ΔH relative to the lowest isomer listed (kJ/mol) |
| --- | --- |
| C[Si](C)(C)[C@@H](C=O)/C=C/S | 7 |
| C[Si](C)(C)[C@@H](C=O)/C=C\S | 0 |

**C8H13NO2**

| isomer | ΔH relative to the lowest isomer listed (kJ/mol) |
| --- | --- |
| C=C(C)C/C(=N\C)OC(C)=O | 12 |
| C=C(C)C/C(=N/C)OC(C)=O | 0 |

**C7H10O4S**

| isomer | ΔH relative to the lowest isomer listed (kJ/mol) |
| --- | --- |
| CS[C@@H]1C(=O)OC[C@@H]1CC(=O)O | 0 |
| CS[C@@H]1C(=O)OC[C@H]1CC(=O)O | 0 |

**C11H6F2N6OS**

| isomer | ΔH relative to the lowest isomer listed (kJ/mol) |
| --- | --- |
| N#Cc1ncccc1/N=N/C(=N/O)c1cc(C(F)F)ns1 | 5 |
| N#Cc1ncccc1/N=N/C(=N\O)c1cc(C(F)F)ns1 | 0 |

**C12H22N2O2S**

| isomer | ΔH relative to the lowest isomer listed (kJ/mol) |
| --- | --- |
| C[C@@H](S)[C@@]1(N(C)C)CCC[C@@H](C#CNO)CO1 | 6 |
| C[C@@H](S)[C@@]1(N(C)C)CCC[C@H](C#CNO)CO1 | 6 |
| C[C@@H](S)[C@]1(N(C)C)CCC[C@@H](C#CNO)CO1 | 2 |
| C[C@@H](S)[C@]1(N(C)C)CCC[C@H](C#CNO)CO1 | 0 |

**C6H10BrNO**

| isomer | ΔH relative to the lowest isomer listed (kJ/mol) |
| --- | --- |
| C=C[C@@H](Br)O/C=C\CN | 1 |
| C=C[C@@H](Br)O/C=C/CN | 0 |